Calculated geometry (gas phase, Å, at the energy minimum)

**C=C[C@@H](OC/C=C\c1cccs1)C(N)=O, C11H13NO2S**

28
C11H13NO2S
S 2.08 0.42 -3.67
H -1.63 1.55 4.54
O -2.56 -0.67 0.10
H -0.02 0.81 4.00
H 0.94 -0.85 -5.41
O 0.48 -0.15 1.85
H 2.21 2.31 -1.37
H -0.79 -0.00 -1.53
C -1.63 -0.88 0.86
H 0.98 -0.97 0.00
H 2.29 1.68 0.90
C -1.54 0.90 2.55
C 1.40 -0.32 0.77
N -1.26 -2.10 1.30
H -1.15 -1.16 -3.84
C -0.24 -0.64 -3.57
C 1.77 1.36 -1.09
C 0.82 -0.48 -4.41
C -0.04 -0.02 -2.30
H 2.26 -0.83 1.21
H -0.70 1.00 0.60
C -1.03 1.10 3.76
C 1.19 0.59 -2.20
H -1.82 -2.90 1.05
C -0.79 0.27 1.42
H -2.56 1.18 2.31
H -0.52 -2.18 1.97
C 1.84 0.99 0.19

Rotational constants (GHz): 1.012, 0.304, 0.260

**C=C[C@@H](OC/C=C\c1cccs1)C1CC1, C13H16OS**

31
C13H16OS
C -1.07 2.13 -1.27
H -0.47 1.28 -3.17
H 0.90 1.23 0.34
O 1.64 -0.68 0.02
H 2.03 -2.81 -1.27
S -2.77 1.90 -1.42
H 0.53 -1.02 2.53
H 2.53 1.09 -0.33
H -1.96 4.26 1.16
H 1.79 -4.27 1.45
C -1.19 -0.01 1.85
C -0.16 1.38 -2.14
C 0.56 -2.76 0.37
H -0.35 -0.99 -0.41
H 2.64 -2.68 1.12
H 1.16 -4.39 -1.00
C -1.97 3.53 0.36
H -4.13 3.20 0.13
H -1.81 0.27 1.00
H -1.49 0.33 2.82
C 1.47 -3.44 -0.60
C -0.09 -0.75 1.68
H -0.35 -3.29 0.63
H 1.54 0.25 -2.51
C 1.84 -3.36 0.86
C 1.52 0.69 -0.37
C -3.11 3.00 -0.16
C 0.38 -1.26 0.35
C 0.98 0.78 -1.76
C -0.80 3.04 -0.27
H 0.20 3.36 -0.03

Rotational constants (GHz): 1.066, 0.300, 0.281